Isomers (calculated, isolated molecules, 298.15 K)

**C11H8ClF3O2 (±1.1 kJ/mol)**

| isomer | enthalpy above the lowest of these (kJ/mol) |
| --- | --- |
| O=C(/C=C\C(F)(F)F)OCc1ccc(Cl)cc1 | 21.5 |
| O=C(/C=C/C(F)(F)F)OCc1ccc(Cl)cc1 | 0.0 |

**C3H7FOSi (±0.7 kJ/mol)**

| isomer | enthalpy above the lowest of these (kJ/mol) |
| --- | --- |
| O/C(=C/F)C[SiH3] | 13.8 |
| O/C(=C\F)C[SiH3] | 0.0 |

**C7H12O (±0.8 kJ/mol)**

| isomer | enthalpy above the lowest of these (kJ/mol) |
| --- | --- |
| C=C/C(C)=C\CCO | 1.4 |
| C=C/C(C)=C/CCO | 0.0 |

**C4H7ClO3 (±1.5 kJ/mol)**

| isomer | enthalpy above the lowest of these (kJ/mol) |
| --- | --- |
| COOC(=O)CCCl | 316.0 |
| COCOC(=O)CCl | 116.0 |
| O=C(CCl)OCCO | 87.4 |
| CO[C@@H](CCl)C(=O)O | 83.1 |
| COC(=O)[C@@H](Cl)CO | 79.0 |
| O=C(CCO)OCCl | 69.9 |
| O=C(O)[C@@H](CO)CCl | 28.9 |
| O=C(O)CC[C@@H](O)Cl | 0.0 |

**C6H9ClF2O (±1.9 kJ/mol)**

| isomer | enthalpy above the lowest of these (kJ/mol) |
| --- | --- |
| FC(F)CC[C@@H](Cl)[C@@H]1CO1 | 116.9 |
| O=CC[C@@H](CCl)CC(F)F | 26.0 |
| CC(=O)CC[C@@H](Cl)C(F)F | 0.0 |

**C18H27N5O (±4 kJ/mol)**

| isomer | enthalpy above the lowest of these (kJ/mol) |
| --- | --- |
| COc1ncncc1[C@@H](N)C#CN1CN[C@H]2CCCCCC[C@@H]2C1 | 107.1 |
| CN[C@@H]1CN(CCCc2cc3nnccc3o2)C[C@@H]2CNCC[C@H]21 | 36.3 |
| CC[C@@H]1C[C@H](/N=C/c2c[nH]c3c(NN)cccc23)CO[C@H]1N(C)C | 0.0 |

**C3H7N3O3S (±1.9 kJ/mol)**

| isomer | enthalpy above the lowest of these (kJ/mol) |
| --- | --- |
| COCNC(=S)N[N+](=O)[O-] | 132.3 |
| N[C@@H](C(=O)NCS)[N+](=O)[O-] | 0.0 |

**C13H12O (±1 kJ/mol)**

| isomer | enthalpy above the lowest of these (kJ/mol) |
| --- | --- |
| C#C/C=C/[C@@H](OC=C)c1ccccc1 | 2.6 |
| C#C/C=C\[C@@H](OC=C)c1ccccc1 | 0.0 |